## Binding of pairs of molecules (calculated, isolated molecules, best geometry found, against the relaxed molecules far apart, ±0.4 kJ/mol)

pair                                                        binding energy (kJ/mol)
BrCBr with CNC(C)=O (N-methylacetamide)                     30
CC(=O)[O-] (acetate) with N#Cc1ccccc1 (benzonitrile)        80
C[N+](C)(C)C (tetramethylammonium) with c1ccccc1 (benzene)  40
CCC1CCC1 with c1ccsc1 (thiophene)                           10
CSCC(=O)Br with Br (hydrogen bromide)                       20
ClCC1=CC1 with N#Cc1ccccc1 (benzonitrile)                   17